## Conformers (computed, isolated molecules, atoms numbered as in the SMILES, hydrogens last, machine-learned potential, ±0.1 kcal/mol)

### C=C[C@H]1C[C@H](S(N)(=O)=O)[C@@H](F)CN[C@H]2CC[C@@](F)(SC)[C@H]12

conformer	shape	relative energy (kcal/mol)
1	C1-C2-C3-C4 -116°; C4-C5-S6-N7 157°; C5-S6-N7-H29 85°; C16-C17-S19-C20 -64°	0.00
2	C1-C2-C3-C4 -28°; C4-C5-S6-N7 162°; C5-S6-N7-H29 57°; C16-C17-S19-C20 -53°	2.22
3	C1-C2-C3-C4 94°; C4-C5-S6-N7 160°; C5-S6-N7-H29 -105°; C16-C17-S19-C20 -50°	2.85
4	C1-C2-C3-C4 108°; C4-C5-S6-N7 159°; C5-S6-N7-H29 -143°; C16-C17-S19-C20 65°	3.91
5	C1-C2-C3-C4 108°; C4-C5-S6-N7 167°; C5-S6-N7-H29 -108°; C16-C17-S19-C20 -58°	3.95

### COc1ccc(CC(=O)/N=C\OC(C)=O)cc1

conformer	shape	relative energy (kcal/mol)
1	C1-O2-C3-C4 0°; C5-C6-C7-C8 -92°; C6-C7-C8-O9 -113°; C7-C8-N10-C11 -97°; N10-C11-O12-C13 164°	0.00
2	C1-O2-C3-C4 -178°; C5-C6-C7-C8 -92°; C6-C7-C8-O9 -108°; C7-C8-N10-C11 -98°; N10-C11-O12-C13 167°	0.53